Computed proton affinities (gas phase, 298.15 K, from a machine-learned potential, ±0.6 kcal/mol):

**Cc1ccc(C=CC=N)cc1**

ion formed	atom	proton affinity (kcal/mol)
Cc1ccc(C=CC=[NH2+])cc1	N	232.7

**CSc1cc2ccc(NC(C)=O)cc2o1**

ion formed	atom	proton affinity (kcal/mol)
CSc1cc2ccc(NC(C)=[OH+])cc2o1	O	218.1
C[SH+]c1cc2ccc(NC(C)=O)cc2o1	S	200.4